## Heats of reaction, computed (gas phase, 298.15 K, ±3 kJ/mol)

{"reaction": "CCc1coc(C2CC2)n1 + chlorine, ClCl ⇌ CC(Cl)c1coc(C2CC2)n1 + hydrogen chloride, Cl", "type": "chlorination of a saturated carbon", "delta_h_kj_per_mol": -125}
{"reaction": "CCc1coc(C2CC2)n1 + hydrogen, [H][H] ⇌ CCc1coc(C(C)C)n1", "type": "opening of the three-membered ring with hydrogen", "delta_h_kj_per_mol": -154}
{"reaction": "CCc1coc(CC)n1 + chlorine, ClCl ⇌ CCc1nc(CCCl)co1 + hydrogen chloride, Cl", "type": "chlorination of a saturated carbon", "delta_h_kj_per_mol": -119}
{"reaction": "CCc1coc(CC)n1 + chlorine, ClCl ⇌ CCc1coc(C(C)Cl)n1 + hydrogen chloride, Cl", "type": "chlorination of a saturated carbon", "delta_h_kj_per_mol": -116}